# Bonds broken and formed, computed (isolated molecules, 298.15 K, bond dissociation enthalpies in kJ/mol, from a machine-learned potential, ±2 kJ/mol)

CC#CC(C)=NO + Cl -> CC#CC(CCl)=NO + [H][H]; broken C-H in CC#CC(C)=NO 375.5, Cl-H in Cl 431.1; formed C-Cl in CC#CC(CCl)=NO 285.3, H-H in [H][H] 435.4; ΔH 806.6 - 720.7 = 85.9 kJ/mol

C=CCC(=O)C(C)=O + C -> C=CCC(=O)C(=O)CC + [H][H]; broken C-H in C=CCC(=O)C(C)=O 397.2, C-H in C 438.0; formed C-C in C=CCC(=O)C(=O)CC 347.8, H-H in [H][H] 435.4; ΔH 835.2 - 783.2 = 52.0 kJ/mol

CC(=O)OCOc1cccc(CO)c1 + Br -> CC(=O)Br + OCOc1cccc(CO)c1; broken C-O in CC(=O)OCOc1cccc(CO)c1 406.0, Br-H in Br 364.7; formed C-Br in CC(=O)Br 290.0, O-H in OCOc1cccc(CO)c1 441.9; ΔH 770.7 - 731.9 = 38.8 kJ/mol

C=CCC(OC)(OC)c1ccc(C#N)cc1 + F -> C=CF + COC(C)(OC)c1ccc(C#N)cc1; broken C-C in C=CCC(OC)(OC)c1ccc(C#N)cc1 426.4, F-H in F 570.3; formed C-F in C=CF 519.4, C-H in COC(C)(OC)c1ccc(C#N)cc1 430.6; ΔH 996.7 - 950.0 = 46.7 kJ/mol